Calculated positions (Å) and forces (eV/Å, ±0.009), a distorted molecule. Atoms in the order of the SMILES, hydrogens last

C=CC(=N)Cc1ccc(N)cc1:

Energy above the relaxed shape: 10.16 eV

atom x y z Fx Fy Fz
C1 3.07 0.27 3.13 -7.81 4.87 -6.77
C2 2.94 -0.55 2.10 -0.95 -5.16 0.64
C3 1.60 -0.81 1.31 3.22 6.47 0.17
N4 1.77 -1.63 0.41 -4.31 -4.21 -4.02
C5 0.74 0.51 1.14 0.95 -0.98 -6.87
C6 -0.40 0.39 -0.18 5.43 -1.13 6.49
C7 0.07 0.70 -1.42 4.49 1.59 5.25
C8 -0.93 0.72 -2.19 -3.61 1.90 -13.05
C9 -2.17 0.17 -2.09 2.31 0.04 2.14
N10 -3.02 -0.07 -3.08 -3.35 -1.43 -0.72
C11 -2.29 -0.24 -0.76 -18.93 -3.46 -12.10
C12 -1.64 -0.27 0.19 17.09 3.22 14.15
H13 2.47 1.32 3.10 1.02 -2.73 0.36
H14 3.69 0.22 3.79 6.97 -0.64 6.77
H15 3.58 -1.57 2.17 -1.34 2.51 -0.48
H16 0.70 -1.75 -0.25 3.86 0.75 2.14
H17 1.33 1.48 0.86 -0.41 -2.16 0.80
H18 0.27 0.65 1.99 -2.92 1.27 4.52
H19 1.06 1.18 -1.61 -1.12 -0.76 0.24
H20 -0.71 1.13 -3.45 -0.53 -1.09 3.48
H21 -3.81 -0.72 -2.82 1.41 1.33 -0.79
H22 -2.84 0.05 -4.08 0.26 -0.04 1.15
H23 -3.33 -0.66 -0.34 0.61 0.32 -2.23
H24 -1.42 -0.48 1.27 -2.33 -0.49 -1.27